Geometry, calculated (gas phase, Å, at the energy minimum)

28
C11H14BrNO
N 0.36 -2.24 -0.81
H 0.14 1.09 3.27
O -0.05 -0.96 -2.66
Br 0.74 -4.94 -2.24
C 0.51 -1.79 1.54
C -1.77 2.55 0.36
H 1.68 2.93 0.41
H -0.17 0.40 -0.95
C -0.36 2.38 0.92
H -0.60 -3.35 -3.59
C 0.20 -2.03 -2.13
H 0.63 -1.31 3.61
H 0.72 -2.85 1.68
H -1.86 2.08 -0.62
H -0.32 2.86 1.90
H -2.00 3.61 0.24
C 0.29 -1.30 0.25
H 1.14 -3.02 -3.76
C 0.18 0.42 2.42
H 0.46 4.10 -0.09
H 0.65 2.60 -0.98
H 0.56 -3.19 -0.54
C 0.34 -3.22 -3.06
C 0.45 -0.93 2.62
C 0.67 3.04 0.01
C -0.05 0.91 1.14
C 0.01 0.04 0.05
H -2.52 2.11 1.02
SMILES: CC(C)c1cccc(NC(=O)CBr)c1

13
C3H6BrNOSi
Br -2.20 -0.11 2.65
H 1.36 -0.53 -2.51
C -0.80 -0.58 -0.13
H 1.45 1.55 -1.29
H -2.38 2.01 1.29
H 0.90 -0.16 1.09
N -1.35 0.71 0.09
C 0.66 -0.67 0.15
Si 1.70 0.10 -1.22
O -1.47 -1.46 -0.60
H 0.93 -1.73 0.24
C -1.94 1.03 1.14
H 3.12 -0.14 -0.91
SMILES: O=C(C[SiH3])/N=C\Br

22
C8H9NO2S2
C -1.66 0.25 2.15
C 1.52 -2.28 -1.22
C -0.81 1.44 -0.67
C -1.36 1.65 1.63
H 0.07 1.35 -2.60
O -2.59 0.08 2.91
H 1.07 2.15 -1.37
S 2.41 -0.11 -0.21
C 2.49 -1.82 -0.37
H 1.40 -3.32 -1.46
S -2.35 1.23 -1.16
H -0.92 2.23 2.44
C 0.71 -1.24 -1.74
H -2.30 2.10 1.31
O -0.40 1.68 0.58
C 1.08 0.00 -1.29
H -0.12 -1.39 -2.42
N -0.82 -0.72 1.75
H -0.06 -0.55 1.11
H -1.00 -1.66 2.06
H 3.24 -2.38 0.15
C 0.40 1.31 -1.57
SMILES: NC(=O)COC(=S)Cc1cccs1

38
C11H20F2N4O
N 3.64 -3.01 1.24
H -0.63 2.24 -0.27
H -2.45 1.27 -3.46
H 1.73 -3.23 2.19
F 1.24 0.69 2.65
H -2.13 3.94 -1.20
C 2.69 -2.71 2.31
H -1.29 2.53 -3.04
H -3.45 3.33 -0.21
C -2.95 3.23 -1.17
H -4.98 1.01 -0.07
H 1.43 0.82 -0.82
C 1.30 -0.66 2.83
F 1.44 -0.86 4.18
N 1.06 -0.99 0.12
H -1.74 1.18 0.62
C -1.74 1.59 -2.70
H 3.89 -2.14 -0.66
H 3.00 -0.16 0.27
C -0.68 0.22 -1.04
C -2.44 1.82 -1.36
H 0.35 -1.08 2.52
C 0.72 0.02 -0.56
N -3.59 0.89 -1.35
H -1.23 -0.70 -0.82
H -0.79 -0.22 -3.05
C -1.35 1.42 -0.36
C 2.44 -1.05 0.58
H -3.24 -0.04 -1.56
H -3.66 3.48 -1.96
N -0.69 0.59 -2.46
H 2.32 -2.93 -0.45
C 3.10 -2.35 0.05
H 3.38 -0.69 2.49
H 3.10 -2.96 3.29
H 3.75 -4.00 1.10
O -4.06 0.75 0.01
C 2.50 -1.22 2.12
SMILES: C[C@@]1(NO)CN[C@@H](/C=N/[C@@H]2CNC[C@@H]2C(F)F)C1

38
C11H20F2N4O
H 2.08 1.16 -0.26
H 0.64 0.85 -3.95
H 1.42 -3.45 1.59
C -0.61 -1.35 3.13
N 0.87 -3.14 2.39
H -1.39 0.16 -3.19
N -1.40 1.13 -3.48
C -0.96 2.49 -1.52
F -0.18 2.81 0.68
H 0.07 2.53 -4.00
H 2.72 -1.25 -0.02
C -0.35 -2.02 0.68
H 2.32 -0.99 2.29
C -0.01 1.58 -3.47
H -1.02 -1.17 0.49
N 0.79 -2.06 -0.24
H -2.09 3.11 0.22
C 0.33 1.78 -1.99
C 1.43 -0.80 1.69
C -1.28 2.44 -0.05
C 0.33 -1.82 2.03
H -2.65 2.72 -2.88
H -0.92 -2.95 0.64
O 1.85 -2.98 3.43
C 1.42 0.33 -0.54
H 1.21 2.42 -1.82
H -0.07 -1.21 4.06
H -2.76 1.27 -1.88
F -1.63 1.20 0.37
H -1.07 -0.40 2.85
C -2.07 1.91 -2.43
N 0.49 0.47 -1.38
H -1.40 -2.09 3.29
C 1.68 -0.97 0.17
H -0.83 3.55 -1.75
H 1.08 0.21 1.91
H 1.50 -3.55 4.12
H 0.48 -1.90 -1.19
SMILES: C[C@@]1(NO)CN[C@@H](/C=N/[C@H]2CNC[C@H]2C(F)F)C1

38
C11H20F2N4O
F 1.09 -3.04 -2.15
H -1.95 -2.19 0.42
C 0.61 -1.77 -2.05
N -2.55 -0.67 1.39
H -1.88 1.80 3.46
C -1.99 1.41 2.44
H -1.66 -1.83 3.70
N 1.86 0.26 -3.95
H -3.50 -0.62 1.74
C -1.68 -0.10 2.43
H 0.03 -1.10 1.49
C 2.58 -0.75 -3.17
C 1.74 -0.79 -1.89
C -0.25 -0.13 1.90
H 2.61 -1.70 -3.69
H -0.80 0.61 -0.03
O -2.31 -2.08 1.31
H 1.62 1.94 1.33
H -3.02 1.58 2.12
N -1.01 2.04 1.55
C 1.21 0.66 -1.73
F -0.20 -1.75 -0.95
H -1.45 2.67 0.89
H 2.62 1.88 -2.77
H 0.45 0.14 2.70
C 1.68 1.36 -3.01
H 2.33 -1.09 -1.02
H -1.16 -0.34 4.51
H -2.87 -0.62 4.15
C 1.12 1.44 0.51
H 0.96 2.09 -3.38
H 0.12 0.64 -1.70
H 3.60 -0.44 -2.92
H 2.37 0.54 -4.77
C -0.27 0.98 0.85
C -1.85 -0.76 3.78
H -0.01 -1.57 -2.93
N 1.79 1.30 -0.56
SMILES: C[C@@]1(NO)CN[C@@H](/C=N\[C@H]2CNC[C@@H]2C(F)F)C1